## Tautomeric equilibria, calculated (isolated molecules, 298.15 K, from a machine-learned potential, ±0.4 kcal/mol)

| tautomer A | tautomer B | ΔH (A to B) (kcal/mol) | ΔG (A to B) (kcal/mol) | B at equilibrium (%) |
| --- | --- | --- | --- | --- |
| COC(O)C(O)C=O | COC(=O)C(O)CO | -16.4 | -16.6 | >99 |
| COC(O)C(O)C=O | COC(O)C(=O)CO | -0.6 | -1.3 | 90 |
| COC(O)C(O)C=O | COC(O)C(O)=CO | 7.1 | 6.9 | <1 |
| COC(O)C(O)C=O | COC(O)=C(O)CO | 10.9 | 10.1 | <1 |